# Enthalpies of homolysis (computed, gas phase, 298.15 K, machine-learned potential, ±2 kJ/mol)

## Cc1ccc(CSC(=O)CC(F)(F)F)cc1

bond,radicals formed,enthalpy of homolysis (kJ/mol)
C-C,[CH3] (methyl radical) + O=C(CC(F)(F)F)SCc1cc[c]cc1,433
C-C,Cc1cc[c]cc1 + [CH2]SC(=O)CC(F)(F)F,410
C-S,[CH2]c1ccc(C)cc1 + O=C([S])CC(F)(F)F,279
C-S,Cc1ccc(C[S])cc1 + O=[C]CC(F)(F)F,320
C-C,Cc1ccc(CS[C]=O)cc1 + [CH2]C(F)(F)F,341
C-C,[CH2]C(=O)SCc1ccc(C)cc1 + F[C](F)F,384
C-F,Cc1ccc(CSC(=O)C[C](F)F)cc1 + [F] (fluorine atom),530
C-H,[CH2]c1ccc(CSC(=O)CC(F)(F)F)cc1 + [H] (hydrogen atom),374
C-H,Cc1[c]cc(CSC(=O)CC(F)(F)F)cc1 + [H] (hydrogen atom),471
C-H,Cc1c[c]c(CSC(=O)CC(F)(F)F)cc1 + [H] (hydrogen atom),471
C-H,Cc1ccc([CH]SC(=O)CC(F)(F)F)cc1 + [H] (hydrogen atom),357
C-H,Cc1ccc(CSC(=O)[CH]C(F)(F)F)cc1 + [H] (hydrogen atom),415

## N#CCCC(=O)SCC(=O)O

bond,radicals formed,enthalpy of homolysis (kJ/mol)
C-C,[C]#N + [CH2]CC(=O)SCC(=O)O,502
C-C,[CH2]C#N + [CH2]C(=O)SCC(=O)O,323
C-C,[CH2]CC#N + O=[C]SCC(=O)O,352
C-S,N#CCC[C]=O + O=C(O)C[S],321
C-S,N#CCCC(=O)[S] + [CH2]C(=O)O,300
C-C,[CH2]SC(=O)CCC#N + O=[C]O,354
C-O,N#CCCC(=O)SC[C]=O + [OH] (hydroxyl radical),452
C-H,N#C[CH]CC(=O)SCC(=O)O + [H] (hydrogen atom),390
C-H,N#CC[CH]C(=O)SCC(=O)O + [H] (hydrogen atom),394
C-H,N#CCCC(=O)S[CH]C(=O)O + [H] (hydrogen atom),373
O-H,N#CCCC(=O)SCC([O])=O + [H] (hydrogen atom),459

## N#CCCC(=O)SCC(N)=O

bond,radicals formed,enthalpy of homolysis (kJ/mol)
C-C,[C]#N + [CH2]CC(=O)SCC(N)=O,500
C-C,[CH2]C#N + [CH2]C(=O)SCC(N)=O,321
C-C,[CH2]CC#N + NC(=O)CS[C]=O,356
C-S,N#CCC[C]=O + NC(=O)C[S],320
C-S,N#CCCC(=O)[S] + [CH2]C(N)=O,315
C-C,[CH2]SC(=O)CCC#N + N[C]=O,344
C-N,N#CCCC(=O)SC[C]=O + [NH2] (amino radical),419
C-H,N#C[CH]CC(=O)SCC(N)=O + [H] (hydrogen atom),391
C-H,N#CC[CH]C(=O)SCC(N)=O + [H] (hydrogen atom),393
C-H,N#CCCC(=O)S[CH]C(N)=O + [H] (hydrogen atom),393
N-H,N#CCCC(=O)SCC([NH])=O + [H] (hydrogen atom),477